Calculated geometry and vibrations (isolated molecules, Å, at the energy minimum)

CO[C@@H]1CC[C@H](S(C)(=O)=O)[C@@H]([N+](=O)[O-])C1, C8H15NO5S

Frequencies (harmonic, cm-1): 40, 49, 69, 82, 85, 140, 164, 194, 218, 221, 251, 272, 284, 310, 329, 346, 378, 400, 437, 506, 518, 539, 541, 672, 727, 751, 764, 786, 836, 858, 912, 932, 956, 973, 980, 998, 1029, 1071, 1088, 1115, 1125, 1153, 1177, 1185, 1189, 1206, 1243, 1248, 1289, 1306, 1322, 1359, 1362, 1372, 1375, 1383, 1386, 1393, 1408, 1413, 1454, 1474, 1478, 1486, 1495, 1503, 1509, 1520, 1608, 2997, 3006, 3043, 3060, 3062, 3064, 3069, 3080, 3100, 3115, 3130, 3145, 3147, 3166, 3185
Zero-point energy: 153.8 kcal/mol
Entropy at 298.15 K (vibrations below 60 cm^-1 counted as 60): 518.5 J/(mol K)
Rotational constants (GHz): 0.760, 0.446, 0.345

30
CO[C@@H]1CC[C@H](S(C)(=O)=O)[C@@H]([N+](=O)[O-])C1 C8H15NO5S
O 2.48 -2.37 -0.51
O 1.86 2.67 0.82
H -0.41 -1.63 0.69
C 3.66 -0.10 -0.21
H -0.03 -2.30 -0.89
H -4.19 -0.04 1.11
C -1.62 -0.84 -0.90
H -3.19 -1.51 1.29
C 0.82 -0.36 -0.53
H 1.05 -0.20 -1.59
H 0.42 0.83 1.22
S 2.29 -1.13 0.19
H -1.14 2.40 0.15
H 3.68 0.09 -1.27
O -2.14 0.29 1.20
C -0.89 1.48 -0.38
C -0.31 -1.39 -0.37
C 0.44 0.94 0.14
H -2.93 0.86 -0.62
H 3.62 0.82 0.37
C -2.00 0.46 -0.20
N 1.46 2.01 -0.13
O 1.81 2.17 -1.29
O 2.12 -1.13 1.62
H -0.78 1.72 -1.44
H 4.53 -0.68 0.09
H -2.41 -1.58 -0.78
H -1.55 -0.64 -1.98
H -3.37 -0.39 2.65
C -3.28 -0.46 1.57

CO[C@@H]1CC[C@@H](S)[C@@H](NC(C)=O)C1, C9H17NO2S

Frequencies (harmonic, cm-1): 50, 65, 70, 85, 95, 129, 157, 180, 228, 244, 246, 295, 312, 368, 380, 408, 443, 502, 528, 534, 562, 614, 639, 666, 715, 814, 844, 875, 903, 933, 956, 992, 1006, 1024, 1047, 1061, 1088, 1100, 1140, 1144, 1169, 1176, 1191, 1210, 1255, 1260, 1260, 1301, 1327, 1332, 1362, 1367, 1380, 1389, 1402, 1407, 1415, 1480, 1480, 1481, 1488, 1493, 1496, 1511, 1531, 1541, 1732, 2711, 2981, 2999, 3040, 3046, 3050, 3058, 3063, 3072, 3076, 3098, 3106, 3110, 3137, 3141, 3150, 3612
Zero-point energy: 162.0 kcal/mol
Entropy at 298.15 K (vibrations below 60 cm^-1 counted as 60): 501.4 J/(mol K)
Rotational constants (GHz): 0.785, 0.611, 0.378

30
CO[C@@H]1CC[C@@H](S)[C@@H](NC(C)=O)C1 C9H17NO2S
S 0.93 2.52 1.50
H 3.68 -0.23 -3.05
C -1.99 -2.24 -0.61
C -0.19 1.81 0.25
H -1.36 0.78 2.64
H -0.11 2.55 -0.56
H 0.72 1.63 2.47
H 0.40 -1.59 0.32
C -1.64 1.74 0.71
C 2.10 -0.39 -1.64
H -1.56 -1.53 1.88
H -2.82 -2.43 -1.30
H -1.95 -3.05 0.12
O 1.38 -1.23 -2.16
C 0.27 0.46 -0.28
H -1.06 -2.22 -1.18
C -1.43 -0.73 1.13
N 1.64 0.51 -0.75
H -0.35 0.23 -1.16
C 3.57 -0.29 -1.97
H 4.06 -1.20 -1.63
C -1.89 0.60 1.70
H -2.95 0.54 1.93
H -2.27 1.57 -0.17
O -2.26 -1.00 0.02
H -1.94 2.69 1.15
H 2.28 1.09 -0.23
C 0.05 -0.65 0.74
H 0.64 -0.46 1.63
H 4.05 0.57 -1.51

CO[C@@H]1CC[C@@H](S)[C@@H]([N+](=O)[O-])C1, C7H13NO3S

Frequencies (harmonic, cm-1): 38, 56, 93, 98, 152, 170, 218, 237, 246, 309, 324, 346, 391, 446, 502, 507, 552, 634, 675, 723, 772, 827, 847, 869, 916, 938, 970, 973, 1038, 1056, 1088, 1105, 1143, 1163, 1174, 1186, 1206, 1241, 1261, 1292, 1312, 1331, 1349, 1366, 1375, 1390, 1396, 1406, 1413, 1477, 1483, 1488, 1493, 1509, 1519, 1604, 2704, 3002, 3005, 3047, 3050, 3065, 3078, 3084, 3096, 3104, 3122, 3139, 3141
Zero-point energy: 129.1 kcal/mol
Entropy at 298.15 K (vibrations below 60 cm^-1 counted as 60): 460.4 J/(mol K)
Rotational constants (GHz): 1.231, 0.617, 0.487

25
CO[C@@H]1CC[C@@H](S)[C@@H]([N+](=O)[O-])C1 C7H13NO3S
H 1.57 3.10 1.72
H -1.07 0.37 1.62
C 0.93 2.88 0.87
H -0.10 3.14 1.13
H -1.49 2.03 -0.17
C 0.96 -0.29 -0.93
H 2.04 -0.25 -1.01
H -1.15 -2.01 1.22
H -1.55 0.76 -1.38
H 1.03 -0.99 1.11
O 1.87 -2.80 -1.06
C -1.10 1.04 -0.42
O 1.07 1.50 0.59
C 0.41 1.09 -0.60
C -1.49 0.04 0.67
S -1.83 -2.06 -1.06
H -1.46 -3.32 -0.85
H 0.67 1.78 -1.41
O 0.74 -3.54 0.64
N 1.11 -2.65 -0.12
H 1.24 3.48 0.01
C -0.95 -1.36 0.38
H -2.57 -0.01 0.78
H 0.55 -0.63 -1.88
C 0.56 -1.27 0.16

CO[C@@H]1CC[C@H](S)[C@@H]([N+](=O)[O-])C1, C7H13NO3S

Frequencies (harmonic, cm-1): 38, 52, 87, 92, 152, 189, 223, 240, 260, 274, 317, 343, 360, 424, 427, 500, 533, 673, 712, 759, 777, 837, 843, 887, 922, 933, 962, 1000, 1032, 1069, 1102, 1113, 1128, 1162, 1184, 1187, 1207, 1238, 1258, 1287, 1306, 1321, 1364, 1370, 1380, 1384, 1393, 1403, 1416, 1477, 1485, 1493, 1498, 1509, 1520, 1609, 2706, 2998, 3004, 3042, 3047, 3057, 3066, 3086, 3096, 3106, 3115, 3139, 3144
Zero-point energy: 129.1 kcal/mol
Entropy at 298.15 K (vibrations below 60 cm^-1 counted as 60): 462.8 J/(mol K)
Rotational constants (GHz): 1.156, 0.601, 0.472

25
CO[C@@H]1CC[C@H](S)[C@@H]([N+](=O)[O-])C1 C7H13NO3S
H 3.25 -1.61 -1.45
H -2.38 -0.48 -0.77
C -1.36 -0.12 -0.87
H -1.70 1.72 0.21
H 0.53 1.91 -0.80
H -0.61 -1.96 -1.72
S 2.15 -2.25 -1.04
H -2.91 -0.80 1.34
C -1.02 0.86 0.25
H -1.31 0.42 -1.82
O -1.12 0.26 1.53
H -3.07 0.89 1.86
O 3.35 0.92 1.05
N 2.76 0.70 0.01
C 0.41 1.35 0.13
O 3.19 0.94 -1.11
C -2.45 -0.01 1.93
H -2.41 -0.32 2.97
C -0.38 -1.29 -0.89
C 1.06 -0.80 -1.03
H 0.65 2.00 0.96
H 1.34 -0.36 1.07
C 1.36 0.15 0.12
H -0.48 -1.86 0.04
H 1.17 -0.27 -1.97

CS(=O)(=O)[C@@H]1C[C@@H](CO)CC[C@@H]1Cl, C8H15ClO3S

Frequencies (harmonic, cm-1): 46, 85, 98, 117, 155, 166, 184, 212, 232, 256, 279, 280, 316, 348, 395, 410, 432, 474, 500, 546, 570, 680, 710, 747, 794, 811, 884, 900, 931, 971, 975, 989, 990, 1032, 1041, 1071, 1098, 1124, 1159, 1176, 1184, 1208, 1249, 1252, 1262, 1291, 1312, 1336, 1347, 1356, 1365, 1368, 1375, 1393, 1398, 1413, 1458, 1458, 1467, 1485, 1490, 1500, 1525, 3000, 3028, 3043, 3045, 3048, 3056, 3062, 3067, 3087, 3098, 3115, 3134, 3166, 3196, 3858
Zero-point energy: 146.8 kcal/mol
Entropy at 298.15 K (vibrations below 60 cm^-1 counted as 60): 483.9 J/(mol K)
Rotational constants (GHz): 0.840, 0.542, 0.406

28
CS(=O)(=O)[C@@H]1C[C@@H](CO)CC[C@@H]1Cl C8H15ClO3S
C 1.37 0.73 -0.46
H 2.25 1.13 0.02
C -0.63 -0.80 -0.09
H -2.99 0.16 0.95
H -0.33 -1.46 -0.90
H -1.51 2.08 -1.83
C -0.84 1.25 -1.57
H 0.99 -3.18 0.15
C -2.44 0.93 0.40
C 0.61 -0.16 0.52
O 2.88 -0.67 1.71
H 0.30 0.50 1.34
H -1.14 -1.39 0.66
H 2.50 -2.42 -0.46
O 0.81 -1.77 2.53
H -2.31 -0.27 -1.30
O -1.64 1.70 1.29
H -0.58 0.75 -2.50
H -2.19 2.01 2.00
Cl 2.00 -0.21 -1.87
C 0.44 1.82 -0.96
H -3.18 1.57 -0.10
C -1.59 0.26 -0.67
C 1.93 -2.72 0.42
H 2.51 -3.39 1.05
H 0.97 2.43 -1.69
H 0.20 2.45 -0.10
S 1.62 -1.31 1.44

CS(=O)(=O)[C@@H]1C[C@@H](CO)CC[C@H]1Cl, C8H15ClO3S

Frequencies (harmonic, cm-1): 29, 66, 97, 123, 144, 187, 204, 215, 231, 246, 258, 273, 311, 345, 376, 389, 433, 490, 500, 517, 550, 672, 718, 749, 782, 816, 874, 888, 924, 970, 973, 980, 981, 1057, 1071, 1094, 1108, 1123, 1164, 1165, 1183, 1204, 1238, 1258, 1271, 1294, 1307, 1331, 1342, 1349, 1355, 1365, 1377, 1398, 1406, 1420, 1458, 1459, 1465, 1485, 1492, 1505, 1526, 2993, 3029, 3033, 3040, 3055, 3062, 3068, 3071, 3085, 3109, 3114, 3121, 3166, 3180, 3861
Zero-point energy: 146.6 kcal/mol
Entropy at 298.15 K (vibrations below 60 cm^-1 counted as 60): 487.5 J/(mol K)
Rotational constants (GHz): 0.661, 0.587, 0.385

28
CS(=O)(=O)[C@@H]1C[C@@H](CO)CC[C@H]1Cl C8H15ClO3S
H -1.31 0.06 2.86
H -0.71 -2.55 1.27
H -0.77 1.45 -1.66
C -0.44 0.78 0.37
H -1.48 1.05 0.59
H 2.16 2.03 -0.20
C -0.27 -0.22 2.65
C 2.04 2.02 -1.28
O 1.20 0.52 -3.22
H 0.17 1.61 0.69
O 2.05 -0.57 -1.16
H 3.02 2.04 -1.76
Cl -2.88 -0.28 -1.54
C -0.98 -1.64 0.72
C -0.10 -0.48 1.17
C -1.12 -0.67 -1.61
H -1.49 -2.70 -1.10
H -2.02 -1.42 0.96
H -0.03 -1.12 3.22
H 1.44 2.85 -1.63
C -0.36 0.58 -1.14
S 1.32 0.50 -1.79
H 0.54 0.98 3.97
H 0.20 -2.20 -0.99
C -0.83 -1.90 -0.77
H -0.91 -0.85 -2.66
H 0.95 -0.74 1.00
O 0.61 0.84 3.02